Computed positions (Å) and forces (eV/Å, ±0.009), a distorted molecule. Atoms in the order of the SMILES, hydrogens last

C#CCCN=C=O:

Energy above the relaxed shape: 1.900 eV

12
positions, forces
C 1.590 -0.761 -1.473 5.602 0.991 -3.351
C 0.577 -0.885 -0.908 -3.857 -0.128 2.462
C -0.671 -0.918 -0.134 -0.563 0.695 -2.157
C -0.680 -0.057 1.104 0.894 0.076 -0.399
N -0.519 1.352 0.772 -9.883 -10.258 7.086
C 0.213 1.965 0.273 15.088 15.054 -9.827
O 1.030 2.860 -0.238 -4.557 -5.188 2.690
H 2.538 -0.559 -2.059 -1.911 -0.527 1.228
H -0.895 -1.912 0.096 -0.031 -1.722 0.990
H -1.523 -0.729 -0.838 0.661 0.596 0.594
H -1.614 -0.164 1.583 -0.801 -0.220 0.774
H 0.162 -0.416 1.734 -0.641 0.630 -0.090